Conformers of N[C@H](/N=N/[C@H]1CCO[C@]1(S)CO)Nc1scnc1Br, computed (isolated molecules, atoms numbered as in the SMILES, hydrogens last, machine-learned potential, ±0.4 kJ/mol)

conformer	shape	energy above the lowest (kJ/mol)
1	H20-N1-C2-N3 56°; N1-C2-N3-N4 16°; N3-N4-C5-C6 125°; O8-C9-S10-H28 -54°; O8-C9-C11-O12 -55°	0.00
2	H20-N1-C2-N3 -41°; N1-C2-N3-N4 14°; N3-N4-C5-C6 122°; O8-C9-S10-H28 -70°; O8-C9-C11-O12 60°	7.15
3	H20-N1-C2-N3 52°; N1-C2-N3-N4 178°; N3-N4-C5-C6 138°; O8-C9-S10-H28 174°; O8-C9-C11-O12 -62°	12.10
4	H20-N1-C2-N3 -159°; N1-C2-N3-N4 -105°; N3-N4-C5-C6 119°; O8-C9-S10-H28 128°; O8-C9-C11-O12 -176°	13.13
5	H20-N1-C2-N3 -53°; N1-C2-N3-N4 137°; N3-N4-C5-C6 137°; O8-C9-S10-H28 99°; O8-C9-C11-O12 69°	14.08